## Reaction energies, computed (isolated molecules, 298.15 K, from a machine-learned potential, ±0.03 eV)

reaction: ΔH (eV)
- C=CCCC(=O)C=C(O)C1CO1 + Cl (hydrogen chloride) = CC(Cl)CCC(=O)C=C(O)C1CO1: -0.824
- C=CCCC(=O)C=C(O)C1CO1 + [H][H] (hydrogen) = CCCCC(=O)C=C(O)C1CO1: -1.310